## Bond lengths and angles (calculated, gas phase, atoms numbered as in the SMILES, hydrogens last)

### COC(CCO)(OC)C(C)C

bond: length (Å)
C1-O2: 1.415
O2-C3: 1.412
C3-C4: 1.537
C4-C5: 1.524
C5-O6: 1.415
C3-O7: 1.424
O7-C8: 1.419
C3-C9: 1.536
C9-C10: 1.525
C9-C11: 1.524

angle: value (degrees)
C1-O2-C3: 116.0
O2-C3-C4: 112.5
O2-C3-O7: 109.7
O2-C3-C9: 104.1
C4-C3-O7: 106.3
C4-C3-C9: 112.8
O7-C3-C9: 111.6
C3-C4-C5: 116.6
C4-C5-O6: 112.4
C3-O7-C8: 115.7
C3-C9-C10: 111.6
C3-C9-C11: 112.4
C10-C9-C11: 110.8

### COC(CCO)(OC)c1ccc(Cl)cc1

bond: length (Å)
C1-O2: 1.420
O2-C3: 1.406
C3-C4: 1.532
C4-C5: 1.521
C5-O6: 1.416
C3-O7: 1.419
O7-C8: 1.424
C3-C9: 1.520
C9:C10: 1.393
C10:C11: 1.390
C11:C12: 1.387
C12-Cl13: 1.731
C12:C14: 1.388
C14:C15: 1.389
C15:C9: 1.394

angle: value (degrees)
C1-O2-C3: 115.7
O2-C3-C4: 111.7
O2-C3-O7: 110.6
O2-C3-C9: 105.8
C4-C3-O7: 105.7
C4-C3-C9: 111.8
O7-C3-C9: 111.3
C3-C4-C5: 115.5
C4-C5-O6: 113.1
C3-O7-C8: 114.8
C3-C9-C10: 120.6
C3-C9-C15: 120.3
C10-C9-C15: 119.0
C9-C10-C11: 120.7

### COC(CCO)(OC)c1ccc(F)cc1

bond: length (Å)
C1-O2: 1.420
O2-C3: 1.406
C3-C4: 1.532
C4-C5: 1.521
C5-O6: 1.416
C3-O7: 1.419
O7-C8: 1.423
C3-C9: 1.519
C9:C10: 1.394
C10:C11: 1.390
C11:C12: 1.383
C12-F13: 1.343
C12:C14: 1.382
C14:C15: 1.391
C15:C9: 1.393

angle: value (degrees)
C1-O2-C3: 115.7
O2-C3-C4: 111.7
O2-C3-O7: 110.6
O2-C3-C9: 105.8
C4-C3-O7: 105.6
C4-C3-C9: 111.9
O7-C3-C9: 111.3
C3-C4-C5: 115.5
C4-C5-O6: 113.2
C3-O7-C8: 114.8
C3-C9-C10: 120.2
C3-C9-C15: 120.6
C10-C9-C15: 119.1
C9-C10-C11: 120.9

### COC(CCO)(OC)c1ccccc1

bond: length (Å)
C1-O2: 1.419
O2-C3: 1.406
C3-C4: 1.532
C4-C5: 1.521
C5-O6: 1.416
C3-O7: 1.420
O7-C8: 1.423
C3-C9: 1.520
C9:C10: 1.395
C10:C11: 1.390
C11:C12: 1.391
C12:C13: 1.390
C13:C14: 1.391
C14:C9: 1.393

angle: value (degrees)
C1-O2-C3: 115.7
O2-C3-C4: 111.6
O2-C3-O7: 110.5
O2-C3-C9: 106.0
C4-C3-O7: 105.7
C4-C3-C9: 111.9
O7-C3-C9: 111.3
C3-C4-C5: 115.6
C4-C5-O6: 113.1
C3-O7-C8: 114.8
C3-C9-C10: 120.0
C3-C9-C14: 120.7
C10-C9-C14: 119.2
C9-C10-C11: 120.5

### COC(CCc1ccccc1)(OC)SC

bond: length (Å)
C1-O2: 1.422
O2-C3: 1.398
C3-C4: 1.523
C4-C5: 1.526
C5-C6: 1.504
C6:C7: 1.394
C7:C8: 1.391
C8:C9: 1.390
C9:C10: 1.391
C10:C11: 1.390
C3-O12: 1.404
O12-C13: 1.420
C3-S14: 1.834
S14-C15: 1.801
C11:C6: 1.395

angle: value (degrees)
C1-O2-C3: 115.7
O2-C3-C4: 105.1
O2-C3-O12: 112.1
O2-C3-S14: 112.9
C4-C3-O12: 113.3
C4-C3-S14: 113.1
O12-C3-S14: 100.7
C3-C4-C5: 113.9
C4-C5-C6: 111.3
C5-C6-C7: 120.8
C5-C6-C11: 120.8
C7-C6-C11: 118.4
C6-C7-C8: 120.9
C7-C8-C9: 120.1

### COC(CCc1ccccc1)(OC)c1cccs1

bond: length (Å)
C1-O2: 1.420
O2-C3: 1.410
C3-C4: 1.526
C4-C5: 1.526
C5-C6: 1.503
C6:C7: 1.394
C7:C8: 1.391
C8:C9: 1.390
C9:C10: 1.391
C10:C11: 1.390
C3-O12: 1.409
O12-C13: 1.418
C3-C14: 1.508
C14:C15: 1.365
C15:C16: 1.424
C16:C17: 1.365
C17:S18: 1.713
C11:C6: 1.395
S18:C14: 1.720

angle: value (degrees)
C1-O2-C3: 114.5
O2-C3-C4: 104.7
O2-C3-O12: 111.5
O2-C3-C14: 111.4
C4-C3-O12: 112.7
C4-C3-C14: 111.7
O12-C3-C14: 105.0
C3-C4-C5: 113.2
C4-C5-C6: 111.1
C5-C6-C7: 121.0
C5-C6-C11: 120.5
C7-C6-C11: 118.5
C6-C7-C8: 120.9
C7-C8-C9: 120.1